**Conformers (calculated, gas phase, atoms numbered as in the SMILES, hydrogens last, ±0.1 kcal/mol)**

CC(=O)CC(O)(O)Cl:

{"conformer": "1", "shape": "C1-C2-C4-C5 150°; C2-C4-C5-O6 178°; C4-C5-O6-H14 -172°; C4-C5-O7-H15 -46°; hydrogen bond O7-H···O3 1.86 Å", "energy_above_the_lowest_kcal_per_mol": 0.00}
{"conformer": "2", "shape": "C1-C2-C4-C5 -148°; C2-C4-C5-O6 67°; C4-C5-O6-H14 -171°; C4-C5-O7-H15 45°; hydrogen bond O7-H···O3 1.86 Å", "energy_above_the_lowest_kcal_per_mol": 1.64}
{"conformer": "3", "shape": "C1-C2-C4-C5 -47°; C2-C4-C5-O6 -172°; C4-C5-O6-H14 73°; C4-C5-O7-H15 170°", "energy_above_the_lowest_kcal_per_mol": 5.37}
{"conformer": "4", "shape": "C1-C2-C4-C5 -179°; C2-C4-C5-O6 64°; C4-C5-O6-H14 -65°; C4-C5-O7-H15 63°; hydrogen bond O6-H···O3 2.17 Å; hydrogen bond O7-H···O3 2.16 Å", "energy_above_the_lowest_kcal_per_mol": 6.11}
{"conformer": "5", "shape": "C1-C2-C4-C5 -49°; C2-C4-C5-O6 -50°; C4-C5-O6-H14 -158°; C4-C5-O7-H15 175°", "energy_above_the_lowest_kcal_per_mol": 6.73}

CN[C@H]1CCC[C@H](OC)C1:

{"conformer": "1", "shape": "C1-N2-C3-C4 72°; C6-C7-O8-C9 72°; N2 on C3 equatorial; O8 on C7 axial", "energy_above_the_lowest_kcal_per_mol": 0.00}
{"conformer": "2", "shape": "C1-N2-C3-C4 168°; C6-C7-O8-C9 77°; N2 on C3 axial; O8 on C7 equatorial", "energy_above_the_lowest_kcal_per_mol": 0.36}
{"conformer": "3", "shape": "C1-N2-C3-C4 169°; C6-C7-O8-C9 161°; N2 on C3 axial; O8 on C7 equatorial", "energy_above_the_lowest_kcal_per_mol": 0.45}
{"conformer": "4", "shape": "C1-N2-C3-C4 171°; C6-C7-O8-C9 70°; N2 on C3 equatorial; O8 on C7 axial", "energy_above_the_lowest_kcal_per_mol": 0.58}
{"conformer": "5", "shape": "C1-N2-C3-C4 64°; C6-C7-O8-C9 166°; N2 on C3 axial; O8 on C7 equatorial", "energy_above_the_lowest_kcal_per_mol": 1.51}

CN[C@H]1CCC[C@@H](OC)C1:

{"conformer": "1", "shape": "C1-N2-C3-C4 165°; C6-C7-O8-C9 -165°; N2 on C3 equatorial; O8 on C7 equatorial", "energy_above_the_lowest_kcal_per_mol": 0.00}
{"conformer": "2", "shape": "C1-N2-C3-C4 172°; C6-C7-O8-C9 -74°; N2 on C3 equatorial; O8 on C7 equatorial", "energy_above_the_lowest_kcal_per_mol": 0.35}
{"conformer": "3", "shape": "C1-N2-C3-C4 -63°; C6-C7-O8-C9 -166°; N2 on C3 equatorial; O8 on C7 equatorial", "energy_above_the_lowest_kcal_per_mol": 1.55}
{"conformer": "4", "shape": "C1-N2-C3-C4 -66°; C6-C7-O8-C9 -74°; N2 on C3 equatorial; O8 on C7 equatorial", "energy_above_the_lowest_kcal_per_mol": 1.60}
{"conformer": "5", "shape": "C1-N2-C3-C4 171°; C6-C7-O8-C9 61°; N2 on C3 equatorial; O8 on C7 equatorial", "energy_above_the_lowest_kcal_per_mol": 2.38}

C[C@H](CC(F)(F)F)C1CCC1:

{"conformer": "1", "shape": "C1-C2-C3-C4 65°; C2-C3-C4-F5 50°; C1-C2-C8-C9 -65°", "energy_above_the_lowest_kcal_per_mol": 0.00}
{"conformer": "2", "shape": "C1-C2-C3-C4 -62°; C2-C3-C4-F5 -179°; C1-C2-C8-C9 -172°", "energy_above_the_lowest_kcal_per_mol": 1.32}
{"conformer": "3", "shape": "C1-C2-C3-C4 67°; C2-C3-C4-F5 169°; C1-C2-C8-C9 -68°", "energy_above_the_lowest_kcal_per_mol": 1.52}
{"conformer": "4", "shape": "C1-C2-C3-C4 64°; C2-C3-C4-F5 170°; C1-C2-C8-C9 -54°", "energy_above_the_lowest_kcal_per_mol": 1.82}
{"conformer": "5", "shape": "C1-C2-C3-C4 171°; C2-C3-C4-F5 -46°; C1-C2-C8-C9 52°", "energy_above_the_lowest_kcal_per_mol": 2.63}

CN(C)CC(C)(C)N1C[C@H]2NCN[C@H](NN)C[C@H]2C(NO)(NO)C1:

{"conformer": "1", "shape": "C1-N2-C4-C5 129°; N2-C4-C5-C6 55°; C4-C5-N8-C9 -74°; N13-C14-N15-N16 -50°; C14-N15-N16-H48 37°; C5 on N8 equatorial; N11 on C10 axial; C17 on C18 equatorial; N20 on C19 equatorial; N22 on C19 axial", "energy_above_the_lowest_kcal_per_mol": 0.00}
{"conformer": "2", "shape": "C1-N2-C4-C5 162°; N2-C4-C5-C6 -40°; C4-C5-N8-C9 -164°; N13-C14-N15-N16 -52°; C14-N15-N16-H48 -156°; C5 on N8 equatorial; N11 on C10 axial; C17 on C18 equatorial; N20 on C19 equatorial; N22 on C19 axial; hydrogen bond N22-H···N11 2.23 Å", "energy_above_the_lowest_kcal_per_mol": 0.38}
{"conformer": "3", "shape": "C1-N2-C4-C5 75°; N2-C4-C5-C6 157°; C4-C5-N8-C9 -72°; N13-C14-N15-N16 -52°; C14-N15-N16-H48 -157°; C5 on N8 equatorial; N11 on C10 axial; C17 on C18 equatorial; N20 on C19 equatorial; N22 on C19 axial; hydrogen bond N22-H···N11 2.20 Å", "energy_above_the_lowest_kcal_per_mol": 0.58}
{"conformer": "4", "shape": "C1-N2-C4-C5 -113°; N2-C4-C5-C6 -60°; C4-C5-N8-C9 -78°; N13-C14-N15-N16 50°; C14-N15-N16-H48 89°; C5 on N8 axial; N11 on C10 equatorial; C17 on C18 axial; N20 on C19 equatorial; N22 on C19 axial; hydrogen bond N16-H···N13 2.29 Å", "energy_above_the_lowest_kcal_per_mol": 4.94}
{"conformer": "5", "shape": "C1-N2-C4-C5 -76°; N2-C4-C5-C6 166°; C4-C5-N8-C9 -71°; N13-C14-N15-N16 -47°; C14-N15-N16-H48 37°; C5 on N8 equatorial; N11 on C10 axial; C17 on C18 equatorial; N20 on C19 equatorial; N22 on C19 axial", "energy_above_the_lowest_kcal_per_mol": 7.31}

CN(C)CC(C)(C)N1C[C@H]2NCN[C@H](NN)C[C@@H]2C(NO)(NO)C1:

{"conformer": "1", "shape": "C1-N2-C4-C5 -79°; N2-C4-C5-C6 174°; C4-C5-N8-C9 66°; N13-C14-N15-N16 -54°; C14-N15-N16-H48 31°; C5 on N8 equatorial; N11 on C10 equatorial; C17 on C18 equatorial; N20 on C19 equatorial; N22 on C19 axial; hydrogen bond N22-H···N8 2.24 Å", "energy_above_the_lowest_kcal_per_mol": 0.00}
{"conformer": "2", "shape": "C1-N2-C4-C5 -109°; N2-C4-C5-C6 55°; C4-C5-N8-C9 -74°; N13-C14-N15-N16 165°; C14-N15-N16-H48 154°; C5 on N8 equatorial; N11 on C10 equatorial; C17 on C18 equatorial; N20 on C19 equatorial; N22 on C19 axial; hydrogen bond O21-H···O23 1.95 Å", "energy_above_the_lowest_kcal_per_mol": 1.41}
{"conformer": "3", "shape": "C1-N2-C4-C5 69°; N2-C4-C5-C6 59°; C4-C5-N8-C9 -67°; N13-C14-N15-N16 48°; C14-N15-N16-H48 -29°; C5 on N8 equatorial; N11 on C10 equatorial; C17 on C18 equatorial; N20 on C19 equatorial; N22 on C19 axial; hydrogen bond N16-H···N13 2.27 Å", "energy_above_the_lowest_kcal_per_mol": 2.01}
{"conformer": "4", "shape": "C1-N2-C4-C5 59°; N2-C4-C5-C6 -68°; C4-C5-N8-C9 -84°; N13-C14-N15-N16 163°; C14-N15-N16-H48 -31°; C5 on N8 equatorial; N11 on C10 equatorial; C17 on C18 equatorial; N20 on C19 equatorial; N22 on C19 axial", "energy_above_the_lowest_kcal_per_mol": 3.87}
{"conformer": "5", "shape": "C1-N2-C4-C5 64°; N2-C4-C5-C6 159°; C4-C5-N8-C9 -170°; N13-C14-N15-N16 73°; C14-N15-N16-H48 -159°; hydrogen bond O23-H···N2 1.84 Å", "energy_above_the_lowest_kcal_per_mol": 4.14}